## Conformers, calculated (isolated molecules, atoms numbered as in the SMILES, hydrogens last, ±0.4 kJ/mol)

### C=C(/C=C\CN)B(O)O

conformer: shape | energy above the lowest (kJ/mol)
1: C1-C2-C3-C4 -156°; C3-C4-C5-N6 -91°; C4-C5-N6-H16 -170°; C1-C2-B7-O8 -159°; C2-B7-O8-H18 -11°; hydrogen bond O8-H···N6 1.80 Å | 0.00
2: C1-C2-C3-C4 -102°; C3-C4-C5-N6 -90°; C4-C5-N6-H16 -176°; C1-C2-B7-O8 141°; C2-B7-O8-H18 -5°; hydrogen bond O8-H···N6 1.83 Å | 13.52
3: C1-C2-C3-C4 62°; C3-C4-C5-N6 -115°; C4-C5-N6-H16 -175°; C1-C2-B7-O8 9°; C2-B7-O8-H18 -178° | 21.87

19
C=C(/C=C\CN)B(O)O conformer 1, 0.00 kJ/mol
C -1.1462 -1.2804 2.1432
C -0.5212 -0.7032 1.0975
C -0.1035 0.6972 1.2807
C 0.1264 1.6562 0.3720
C 0.0305 1.5329 -1.1163
N 1.3447 1.1536 -1.6685
B -0.1869 -1.6529 -0.1227
O 0.7385 -1.4456 -1.0856
O -0.8657 -2.8436 -0.1539
H -1.4824 -2.3053 2.0932
H -1.3344 -0.7342 3.0608
H -0.0086 0.9980 2.3198
H 0.4199 2.6307 0.7458
H -0.3364 2.4756 -1.5291
H -0.6806 0.7557 -1.3936
H 1.3422 1.2249 -2.6785
H 2.0595 1.7818 -1.3247
H 1.1597 -0.5643 -1.1522
H -0.5555 -3.3772 -0.8882

19
C=C(/C=C\CN)B(O)O conformer 2, 13.52 kJ/mol
C 1.6797 -0.8606 -1.4586
C 0.7163 -0.0173 -1.0573
C 1.0140 0.9803 0.0032
C 0.6500 0.8864 1.2853
C -0.1465 -0.2505 1.8493
N -1.5843 0.0665 1.7583
B -0.7276 -0.0894 -1.7192
O -1.8740 0.0613 -1.0332
O -0.8478 -0.3352 -3.0604
H 1.4955 -1.6004 -2.2285
H 2.6690 -0.8551 -1.0169
H 1.5577 1.8649 -0.3114
H 0.9079 1.6936 1.9608
H 0.1725 -0.4543 2.8746
H 0.0272 -1.1513 1.2614
H -2.1364 -0.6590 2.1986
H -1.7818 0.9278 2.2522
H -1.7944 0.1511 -0.0616
H 0.0032 -0.3587 -3.4966

19
C=C(/C=C\CN)B(O)O conformer 3, 21.87 kJ/mol
C -1.2385 0.7882 1.0201
C -0.2384 1.0657 0.1701
C 1.0836 0.4098 0.2876
C 1.3381 -0.9013 0.1834
C 0.3278 -1.9726 -0.0810
N 0.2418 -2.8608 1.0821
B -0.4554 2.1096 -0.9799
O -1.5883 2.8622 -0.9985
O 0.4557 2.2818 -1.9833
H -2.1961 1.2810 0.9222
H -1.1174 0.0810 1.8317
H 1.9294 1.0733 0.4475
H 2.3593 -1.2419 0.3097
H 0.6734 -2.5777 -0.9213
H -0.6256 -1.5221 -0.3658
H -0.3789 -3.6348 0.8863
H -0.1516 -2.3587 1.8674
H -1.6169 3.4383 -1.7651
H 1.1980 1.6792 -1.9132

### C=C(/C=C/CN)C(C)C

1: C1-C2-C3-C4 176°; C3-C4-C5-N6 -123°; C4-C5-N6-H16 67°; C1-C2-C7-C8 -19° | 0.00
2: C1-C2-C3-C4 -177°; C3-C4-C5-N6 -117°; C4-C5-N6-H16 -65°; C1-C2-C7-C8 -104° | 0.66
3: C1-C2-C3-C4 177°; C3-C4-C5-N6 -121°; C4-C5-N6-H16 -60°; C1-C2-C7-C8 -20° | 6.89
4: C1-C2-C3-C4 179°; C3-C4-C5-N6 -123°; C4-C5-N6-H16 -176°; C1-C2-C7-C8 -116° | 7.64
5: C1-C2-C3-C4 -180°; C3-C4-C5-N6 -116°; C4-C5-N6-H16 53°; C1-C2-C7-C8 -116° | 8.37

### C=C(/C=C\CN)C(C)C

1: C1-C2-C3-C4 -50°; C3-C4-C5-N6 -126°; C4-C5-N6-H16 -60°; C1-C2-C7-C8 -8° | 0.00
2: C1-C2-C3-C4 -46°; C3-C4-C5-N6 -138°; C4-C5-N6-H16 66°; C1-C2-C7-C8 119° | 0.27
3: C1-C2-C3-C4 -48°; C3-C4-C5-N6 -130°; C4-C5-N6-H16 -61°; C1-C2-C7-C8 118° | 0.69
4: C1-C2-C3-C4 -59°; C3-C4-C5-N6 116°; C4-C5-N6-H16 177°; C1-C2-C7-C8 -120° | 2.55
5: C1-C2-C3-C4 50°; C3-C4-C5-N6 -109°; C4-C5-N6-H16 -61°; C1-C2-C7-C8 -17° | 5.13

### C=C(/C=C/CN)CCO

1: C1-C2-C3-C4 180°; C3-C4-C5-N6 -126°; C4-C5-N6-H16 -175°; C1-C2-C7-C8 -97°; C2-C7-C8-O9 64° | 0.00
2: C1-C2-C3-C4 -179°; C3-C4-C5-N6 -117°; C4-C5-N6-H16 -64°; C1-C2-C7-C8 -98°; C2-C7-C8-O9 64° | 0.72
3: C1-C2-C3-C4 -178°; C3-C4-C5-N6 -124°; C4-C5-N6-H16 -175°; C1-C2-C7-C8 -101°; C2-C7-C8-O9 -176° | 6.74
4: C1-C2-C3-C4 -178°; C3-C4-C5-N6 -7°; C4-C5-N6-H16 -67°; C1-C2-C7-C8 -101°; C2-C7-C8-O9 -177° | 7.79
5: C1-C2-C3-C4 -178°; C3-C4-C5-N6 0°; C4-C5-N6-H16 -59°; C1-C2-C7-C8 -101°; C2-C7-C8-O9 178° | 8.20

### C=C(/C=C\CN)CCO

1: C1-C2-C3-C4 65°; C3-C4-C5-N6 17°; C4-C5-N6-H16 172°; C1-C2-C7-C8 -123°; C2-C7-C8-O9 64°; hydrogen bond O9-H···N6 1.94 Å | 0.00
2: C1-C2-C3-C4 47°; C3-C4-C5-N6 126°; C4-C5-N6-H16 61°; C1-C2-C7-C8 -109°; C2-C7-C8-O9 63° | 9.46
3: C1-C2-C3-C4 -41°; C3-C4-C5-N6 -142°; C4-C5-N6-H16 -175°; C1-C2-C7-C8 -96°; C2-C7-C8-O9 64° | 10.33
4: C1-C2-C3-C4 -63°; C3-C4-C5-N6 -112°; C4-C5-N6-H16 -169°; C1-C2-C7-C8 124°; C2-C7-C8-O9 -54° | 10.99
5: C1-C2-C3-C4 -147°; C3-C4-C5-N6 -114°; C4-C5-N6-H16 -171°; C1-C2-C7-C8 -107°; C2-C7-C8-O9 -72°; hydrogen bond N6-H···O9 2.21 Å | 13.48

### C=C(/C=C\CN)CCl

1: C1-C2-C3-C4 -45°; C3-C4-C5-N6 -137°; C4-C5-N6-H15 -175°; C1-C2-C7-Cl8 115° | 0.00
2: C1-C2-C3-C4 39°; C3-C4-C5-N6 -92°; C4-C5-N6-H15 -169°; C1-C2-C7-Cl8 -116° | 1.82
3: C1-C2-C3-C4 -42°; C3-C4-C5-N6 -135°; C4-C5-N6-H15 -62°; C1-C2-C7-Cl8 -114° | 2.06
4: C1-C2-C3-C4 -175°; C3-C4-C5-N6 -121°; C4-C5-N6-H15 71°; C1-C2-C7-Cl8 -113° | 2.25
5: C1-C2-C3-C4 -48°; C3-C4-C5-N6 107°; C4-C5-N6-H15 63°; C1-C2-C7-Cl8 -115° | 3.97

18
C=C(/C=C\CN)CCl conformer 1, 0.00 kJ/mol
C 0.3014 1.8660 0.5080
C 1.0154 0.8880 -0.0621
C 0.4879 -0.0142 -1.0951
C -0.7000 -0.6321 -1.0854
C -1.7256 -0.6006 0.0028
N -2.2519 -1.9534 0.1962
C 2.4522 0.7020 0.3085
Cl 2.7100 -0.8780 1.1232
H 0.7335 2.4988 1.2712
H -0.7155 2.0674 0.2047
H 1.1554 -0.2124 -1.9273
H -0.9529 -1.2742 -1.9212
H -1.2984 -0.1564 0.9060
H -2.5615 0.0328 -0.3045
H -3.0045 -1.9426 0.8705
H -1.5277 -2.5489 0.5769
H 3.0923 0.6893 -0.5703
H 2.7898 1.4686 0.9978

18
C=C(/C=C\CN)CCl conformer 2, 1.82 kJ/mol
C -0.8134 -0.1534 1.4425
C -0.0536 -1.0038 0.7399
C 0.1220 -0.9286 -0.7167
C 0.2561 0.1825 -1.4523
C 0.2888 1.5868 -0.9329
N -1.0594 2.1771 -0.9331
C 0.6266 -2.1453 1.4251
Cl 2.4143 -1.9923 1.3236
H -1.3644 0.6380 0.9529
H -0.9008 -0.2578 2.5158
H 0.1790 -1.8831 -1.2302
H 0.3686 0.0619 -2.5238
H 0.6527 1.5868 0.0946
H 0.9974 2.1609 -1.5381
H -0.9992 3.1709 -0.7496
H -1.4758 2.0798 -1.8506
H 0.3746 -2.1853 2.4794
H 0.3864 -3.0953 0.9536

18
C=C(/C=C\CN)CCl conformer 3, 2.06 kJ/mol
C 1.8436 0.4758 0.3935
C 0.8479 0.9301 -0.3769
C -0.5675 0.9219 0.0204
C -1.2157 -0.0729 0.6427
C -0.6816 -1.4249 1.0180
N -1.5817 -2.5309 0.6940
C 1.1580 1.5056 -1.7249
Cl 0.7907 3.2638 -1.7797
H 1.6571 0.0873 1.3837
H 2.8695 0.5095 0.0532
H -1.1297 1.8083 -0.2505
H -2.2665 0.0819 0.8680
H 0.2712 -1.6032 0.5217
H -0.4847 -1.4665 2.0914
H -2.4496 -2.4401 1.2058
H -1.8232 -2.5005 -0.2882
H 0.5520 1.0545 -2.5058
H 2.2104 1.4004 -1.9665

18
C=C(/C=C\CN)CCl conformer 4, 2.25 kJ/mol
C -2.3083 1.4692 0.6844
C -1.1748 0.8799 0.2706
C -0.4972 -0.0607 1.1680
C 0.6675 -0.7221 1.0734
C 1.7109 -0.7442 0.0008
N 1.8556 -2.1209 -0.4765
C -0.6720 1.2160 -1.0971
Cl -0.7722 -0.1937 -2.2085
H -2.7130 1.2717 1.6670
H -2.8482 2.1576 0.0499
H -1.0640 -0.2440 2.0742
H 0.9032 -1.3871 1.8968
H 1.5032 -0.0341 -0.7974
H 2.6619 -0.4543 0.4528
H 1.0284 -2.3740 -1.0026
H 2.6371 -2.1854 -1.1153
H -1.2838 1.9924 -1.5440
H 0.3657 1.5336 -1.0965